Electron affinities of radicals, calculated (isolated molecules, 298.15 K, ±0.02 eV):

radical: anion; electron affinity (eV)
[C]#CCC1CCCO1: [C-]#CCC1CCCO1; 2.991